# Reaction enthalpies from bond strengths, calculated (isolated molecules, 298.15 K, bond dissociation enthalpies in kJ/mol, from a machine-learned potential, ±1.8 kJ/mol)

O=CC[SiH3] + CCl -> CC=O + [SiH3]CCl
Broken: C-C in O=CC[SiH3] 344.7, C-Cl in CCl 349.7
Formed: C-C in CC=O 353.0, C-Cl in [SiH3]CCl 334.8
ΔH = 694.4 - 687.8 = 6.6 kJ/mol